**Computed conformers (gas phase, atoms numbered as in the SMILES, hydrogens last, ±0.4 kJ/mol)**

C#CC1(/C=C/c2ccnc3ccc4nnoc4c23)CCCCC1:

conformer	shape	relative energy (kJ/mol)
1	C2-C3-C4-C5 -1°; C4-C5-C6-C7 -33°; C2 on C3 axial; C4 on C3 equatorial	0.0
2	C2-C3-C4-C5 -123°; C4-C5-C6-C7 -35°; C2 on C3 axial; C4 on C3 equatorial	2.1
3	C2-C3-C4-C5 122°; C4-C5-C6-C7 -32°; C2 on C3 axial; C4 on C3 equatorial	3.4
4	C2-C3-C4-C5 -121°; C4-C5-C6-C7 -132°; C2 on C3 axial; C4 on C3 equatorial	12.5

C#C[C@]1(/C=N/O)CC[C@H](/C=N\c2ccnnn2)[C@@H]1N:

conformer	shape	relative energy (kJ/mol)
1	C2-C3-C4-N5 -120°; C4-N5-O6-H22 -180°; C8-C9-C10-N11 140°; C10-N11-C12-C13 -124°; C9-C18-N19-H32 -62°	0.0
2	C2-C3-C4-N5 119°; C4-N5-O6-H22 -174°; C8-C9-C10-N11 159°; C10-N11-C12-C13 109°; C9-C18-N19-H32 76°	3.6
3	C2-C3-C4-N5 -128°; C4-N5-O6-H22 -179°; C8-C9-C10-N11 140°; C10-N11-C12-C13 -125°; C9-C18-N19-H32 -165°	3.6
4	C2-C3-C4-N5 -129°; C4-N5-O6-H22 -179°; C8-C9-C10-N11 139°; C10-N11-C12-C13 -129°; C9-C18-N19-H32 -66°	7.4

C#C[C@]1(/C=N/O)CC[C@@H](/C=N/c2ccnnn2)[C@@H]1N:

conformer	shape	relative energy (kJ/mol)
1	C2-C3-C4-N5 124°; C4-N5-O6-H22 180°; C8-C9-C10-N11 4°; C10-N11-C12-C13 -140°; C9-C18-N19-H32 173°	0.0
2	C2-C3-C4-N5 126°; C4-N5-O6-H22 -180°; C8-C9-C10-N11 -117°; C10-N11-C12-C13 143°; C9-C18-N19-H32 -65°	1.6
3	C2-C3-C4-N5 -121°; C4-N5-O6-H22 -180°; C8-C9-C10-N11 -136°; C10-N11-C12-C13 -142°; C9-C18-N19-H32 68°	4.2
4	C2-C3-C4-N5 -123°; C4-N5-O6-H22 -179°; C8-C9-C10-N11 -142°; C10-N11-C12-C13 146°; C9-C18-N19-H32 63°	5.5

C#C[C@]1(/C=N/O)CC[C@@H](/C=N\c2ccnnn2)[C@H]1N:

conformer	shape	relative energy (kJ/mol)
1	C2-C3-C4-N5 -131°; C4-N5-O6-H22 -179°; C8-C9-C10-N11 -142°; C10-N11-C12-C13 123°; C9-C18-N19-H32 -79°	0.0
2	C2-C3-C4-N5 -129°; C4-N5-O6-H22 -177°; C8-C9-C10-N11 -138°; C10-N11-C12-C13 124°; C9-C18-N19-H32 55°	0.5
3	C2-C3-C4-N5 -140°; C4-N5-O6-H22 -177°; C8-C9-C10-N11 -104°; C10-N11-C12-C13 -126°; C9-C18-N19-H32 -176°	1.3
4	C2-C3-C4-N5 -122°; C4-N5-O6-H22 180°; C8-C9-C10-N11 -105°; C10-N11-C12-C13 -130°; C9-C18-N19-H32 -59°	3.5
5	C2-C3-C4-N5 110°; C4-N5-O6-H22 179°; C8-C9-C10-N11 -114°; C10-N11-C12-C13 -126°; C9-C18-N19-H32 -70°; hydrogen bond N19-H···N5 2.21 Å	4.1

C#CC1(/C=N\O)CCCC1:

conformer	shape	relative energy (kJ/mol)
1	C2-C3-C4-N5 -175°; C4-N5-O6-H13 180°	0.0
2	C2-C3-C4-N5 66°; C4-N5-O6-H13 -178°	3.9
3	C2-C3-C4-N5 -61°; C4-N5-O6-H13 178°	5.4
4	C2-C3-C4-N5 -65°; C4-N5-O6-H13 178°	6.2

C#C[C@]1(/C=N/O)CCc2nccc(N)c2C[C@](O)(NN)N1:

conformer	shape	relative energy (kJ/mol)
1	C2-C3-C4-N5 -110°; C4-N5-O6-H24 179°; C12-C13-N14-H31 -11°; C16-C17-O18-H35 -161°; C16-C17-N19-N20 172°	0.0
2	C2-C3-C4-N5 2°; C4-N5-O6-H24 179°; C12-C13-N14-H31 16°; C16-C17-O18-H35 75°; C16-C17-N19-N20 66°; hydrogen bond N14-H···O18 2.27 Å	3.6
3	C2-C3-C4-N5 -114°; C4-N5-O6-H24 -179°; C12-C13-N14-H31 159°; C16-C17-O18-H35 -88°; C16-C17-N19-N20 -165°	4.4
4	C2-C3-C4-N5 -117°; C4-N5-O6-H24 180°; C12-C13-N14-H31 -17°; C16-C17-O18-H35 178°; C16-C17-N19-N20 177°	7.3